# Computed enthalpies of isomers (isolated molecules, 298.15 K)

## C13H18FN3O (±0.8 kcal/mol)

| isomer | enthalpy above the lowest of these (kcal/mol) |
| --- | --- |
| O[C@@H](c1nnc2c(n1)CCCC2)[C@@H]1CC[C@@H](F)C1 | 0.0 |
| NN[C@@H]1CCOCC[C@]1(F)/C=N/c1ccccc1 | 33.0 |
| C[C@@H](c1cccnn1)[C@@H]1CC[C@@H](/C=N\O)[C@H](F)C1 | 42.1 |
| C#Cn1c(F)nnc1[C@@H](C)[C@@H]1OCC[C@H]1CCC | 58.3 |

## C10H15F3O (±0.2 kcal/mol)

| isomer | enthalpy above the lowest of these (kcal/mol) |
| --- | --- |
| C=C[C@@H](CCO)C[C@@H](C=C)C(F)(F)F | 0.0 |
| C=C[C@@H](CCO)C[C@H](C=C)C(F)(F)F | 1.6 |

## C11H12N2O2 (±0.2 kcal/mol)

| isomer | enthalpy above the lowest of these (kcal/mol) |
| --- | --- |
| C=CCN/C=C/c1ccc([N+](=O)[O-])cc1 | 0.0 |
| C=CCN/C=C\c1ccc([N+](=O)[O-])cc1 | 1.0 |

## C7H12N2O (±0.2 kcal/mol)

| isomer | enthalpy above the lowest of these (kcal/mol) |
| --- | --- |
| C=C[C@@H](N)N/C=C\C(C)=O | 0.0 |
| C=C[C@@H](N)N/C=C/C(C)=O | 4.5 |

## C7H12Si (±0.18 kcal/mol)

| isomer | enthalpy above the lowest of these (kcal/mol) |
| --- | --- |
| C=C(C)/C=C/C(=C)[SiH3] | 0.0 |
| C=C(C)/C=C\C(=C)[SiH3] | 7.2 |

## C13H18N2O (±0.3 kcal/mol)

| isomer | enthalpy above the lowest of these (kcal/mol) |
| --- | --- |
| CC(C)[C@@H]1[C@H](/C=N/O)c2ccccc2[C@@H]1N | 0.0 |
| CC(C)[C@@H]1[C@H](/C=N\O)c2ccccc2[C@@H]1N | 0.4 |
| CC(C)[C@@H]1[C@@H](N)c2ccccc2[C@@H]1/C=N/O | 0.4 |
| CC(C)[C@@H]1[C@@H](N)c2ccccc2[C@@H]1/C=N\O | 1.0 |

## C14H12O2S (±0.3 kcal/mol)

| isomer | enthalpy above the lowest of these (kcal/mol) |
| --- | --- |
| O=C(/C=C/[C@@H](O)c1ccccc1)c1cccs1 | 0.0 |
| O=C(/C=C\[C@@H](O)c1ccccc1)c1cccs1 | 0.9 |

## C4H9O4P (±0.4 kcal/mol)

| isomer | enthalpy above the lowest of these (kcal/mol) |
| --- | --- |
| CC(=O)CCP(=O)(O)O | 0.0 |
| C=C(C)COP(=O)(O)O | 4.6 |
| C/C=C/COP(=O)(O)O | 5.7 |
| O=CCCCP(=O)(O)O | 6.6 |
| C=CCCOP(=O)(O)O | 7.3 |
| O=P(O)(O)OCC1CC1 | 13.0 |
| C=CCO[P@@](=O)(O)OC | 20.1 |
| COP(OC)OCC=O | 70.0 |